A relaxed molecule: computed positions (Å); atoms in no particular order

atom	x (Å)	y (Å)	z (Å)
O1	-0.498	3.655	-2.280
S2	-0.046	2.293	-1.931
C3	-1.466	1.209	-2.344
H4	0.062	1.133	0.167
H5	-0.516	-0.869	3.145
C6	2.419	0.071	1.709
H7	-2.343	-3.070	-0.102
C8	-1.216	-0.211	-1.920
O9	-0.946	-2.288	1.090
H10	3.291	0.681	1.893
S11	-2.312	-0.744	-0.624
H12	0.558	2.841	0.257
H13	-0.866	-2.585	-0.985
C14	0.175	-1.499	1.229
H15	-1.177	2.438	0.162
H16	3.078	-0.580	-0.227
H17	-1.534	1.260	-3.429
C18	-1.551	-2.331	-0.176
C19	1.408	-0.015	2.661
O20	-0.347	-0.892	-2.404
C21	-0.176	2.148	-0.147
C22	1.181	-1.431	0.271
H23	1.489	0.532	3.590
C24	2.299	-0.638	0.519
H25	-2.347	1.655	-1.883
C26	0.284	-0.794	2.423
H27	1.102	-1.969	-0.661

SMILES: C[S@](=O)CC(=O)SCOc1ccccc1